# Weakest bonds, computed (gas phase, 298.15 K, machine-learned potential, ±0.5 kcal/mol)

molecule,weakest bond,bond dissociation enthalpy (kcal/mol)
CC(=O)NCO[N+](=O)[O-],N-O,41.5
NC(=O)CCO[N+](=O)[O-],N-O,40.5
O=[N+]([O-])Nc1ccc(-c2ccccc2)cc1,N-N,33.7
COOc1ncccc1C=O,O-O,22.0
CC(=O)OCC(=O)OO[N+](=O)[O-],N-O,28.0